Enthalpies of isomers, computed (gas phase, 298.15 K, ±0.3 kcal/mol)

**C13H18ClF3N4O**

| isomer | relative enthalpy (kcal/mol) |
| --- | --- |
| NNc1[nH]nc(CC[C@@H]2C[C@@H](Cl)[C@H]3CO[C@H]3C2)c1C(F)(F)F | 0.0 |
| NNc1[nH]nc(CC[C@@H]2C[C@H](Cl)[C@@H]3CO[C@@H]3C2)c1C(F)(F)F | 0.0 |
| NNc1[nH]nc(CC[C@@H]2C[C@@H](Cl)[C@@H]3CO[C@@H]3C2)c1C(F)(F)F | 1.2 |

**C10H16N2O3**

| isomer | relative enthalpy (kcal/mol) |
| --- | --- |
| CO[C@@H]1Cc2onnc2[C@@H](C)[C@@H]1CCO | 0.0 |
| CO[C@@H]1Cc2onnc2[C@H](C)[C@H]1CCO | 0.4 |
| CO[C@@H]1Cc2onnc2[C@H](C)[C@@H]1CCO | 0.8 |
| CO[C@@H]1Cc2onnc2[C@@H](C)[C@H]1CCO | 1.9 |

**C18H20N4O2**

| isomer | relative enthalpy (kcal/mol) |
| --- | --- |
| NC(=O)[C@@H]1CCc2cncc(/C=C\[C@@H]3CNc4ccoc43)c2NC1 | 0.0 |
| NC(=O)[C@@H]1CCc2cncc(/C=C/[C@@H]3CNc4ccoc43)c2NC1 | 0.6 |
| NC(=O)[C@@H]1CCc2cncc(/C=C\[C@H]3CNc4ccoc43)c2NC1 | 0.9 |
| NC(=O)[C@@H]1CCc2cncc(/C=C/[C@H]3CNc4ccoc43)c2NC1 | 1.6 |

**C4H8BrNO**

| isomer | relative enthalpy (kcal/mol) |
| --- | --- |
| CCC(=O)NCBr | 0.0 |
| CC(=O)N(C)CBr | 4.8 |
| CN(C)C(=O)CBr | 11.3 |
| NCCC(=O)CBr | 16.1 |
| NC/C=C(\O)CBr | 21.4 |
| NC[C@@H](O)/C=C\Br | 29.2 |
| COCC/N=C\Br | 38.4 |
| COC/C=N/CBr | 42.6 |